Acidities of NCC1COCO1 (calculated, isolated molecules, 298.15 K, ±0.4 kcal/mol):

ion formed: atom, deprotonation enthalpy (kcal/mol)
[NH-]CC1COCO1: N, 389.4